Computed vibrations of Cc1ccc([C@H]2CC[C@@H]2P(C)C)cc1, C13H19P (gas phase, harmonic):

Harmonic vibrations (cm^-1): 26, 35, 40, 46, 94, 133, 147, 179, 196, 204, 220, 261, 271, 309, 352, 363, 411, 415, 502, 536, 580, 650, 685, 708, 728, 734, 767, 815, 825, 831, 852, 873, 892, 911, 936, 950, 962, 964, 983, 998, 1005, 1012, 1039, 1064, 1087, 1091, 1131, 1192, 1203, 1220, 1237, 1246, 1253, 1259, 1266, 1298, 1314, 1316, 1330, 1336, 1389, 1417, 1447, 1464, 1467, 1476, 1479, 1487, 1497, 1502, 1507, 1556, 1621, 1665, 3020, 3022, 3023, 3038, 3042, 3055, 3061, 3104, 3108, 3109, 3113, 3122, 3124, 3126, 3126, 3162, 3163, 3178, 3181
Zero-point energy: 748 kJ/mol
Entropy at 298.15 K (vibrations below 60 cm^-1 counted as 60): 522.7 J/(mol K)
Rotational constants (GHz): 1.130, 0.332, 0.294